# Conformers, calculated (isolated molecules, atoms numbered as in the SMILES, hydrogens last, ±0.4 kJ/mol)

## CC[C@H](C)OC(=O)CNC(C)=O

conformer: shape | relative energy (kJ/mol)
1: C1-C2-C3-C4 -178°; C2-C3-O5-C6 -155°; C3-O5-C6-O7 1°; O5-C6-C8-N9 -178°; C6-C8-N9-C10 -178° | 0.00
2: C1-C2-C3-C4 -67°; C2-C3-O5-C6 -82°; C3-O5-C6-O7 -1°; O5-C6-C8-N9 179°; C6-C8-N9-C10 -177° | 2.41
3: C1-C2-C3-C4 -65°; C2-C3-O5-C6 -154°; C3-O5-C6-O7 1°; O5-C6-C8-N9 -180°; C6-C8-N9-C10 179° | 2.49
4: C1-C2-C3-C4 58°; C2-C3-O5-C6 -80°; C3-O5-C6-O7 -1°; O5-C6-C8-N9 179°; C6-C8-N9-C10 179° | 3.59
5: C1-C2-C3-C4 180°; C2-C3-O5-C6 -103°; C3-O5-C6-O7 -4°; O5-C6-C8-N9 -161°; C6-C8-N9-C10 68° | 4.12

## CCO[C@H]1C[C@@](NC2(Cl)CCC2)(OC/C=N/O)C[C@@H]1B(O)O

1: C1-C2-O3-C4 177°; C2-O3-C4-C5 70°; C5-C6-N7-C8 51°; C6-N7-C8-Cl9 -82°; C5-C6-O13-C14 174° | 0.00
2: C1-C2-O3-C4 -70°; C2-O3-C4-C5 95°; C5-C6-N7-C8 33°; C6-N7-C8-Cl9 -81°; C5-C6-O13-C14 173°; hydrogen bond N7-H···O21 2.14 Å | 20.08
3: C1-C2-O3-C4 177°; C2-O3-C4-C5 69°; C5-C6-N7-C8 176°; C6-N7-C8-Cl9 -76°; C5-C6-O13-C14 -53°; hydrogen bond O22-H···O3 2.03 Å | 22.30
4: C1-C2-O3-C4 177°; C2-O3-C4-C5 74°; C5-C6-N7-C8 34°; C6-N7-C8-Cl9 -82°; C5-C6-O13-C14 48°; hydrogen bond N7-H···O22 2.17 Å | 29.12

## N[C@H](C(=O)OCBr)c1ccccc1

1: H14-N1-C2-C3 41°; N1-C2-C3-O4 -28°; C2-C3-O5-C6 171°; C3-O5-C6-Br7 -83°; N1-C2-C8-C9 -118° | 0.00
2: H14-N1-C2-C3 -50°; N1-C2-C3-O4 -17°; C2-C3-O5-C6 -179°; C3-O5-C6-Br7 84°; N1-C2-C8-C9 76° | 2.20
3: H14-N1-C2-C3 -65°; N1-C2-C3-O4 131°; C2-C3-O5-C6 178°; C3-O5-C6-Br7 -86°; N1-C2-C8-C9 -4° | 4.46
4: H14-N1-C2-C3 40°; N1-C2-C3-O4 -30°; C2-C3-O5-C6 175°; C3-O5-C6-Br7 -178°; N1-C2-C8-C9 -128° | 9.32
5: H14-N1-C2-C3 39°; N1-C2-C3-O4 -27°; C2-C3-O5-C6 174°; C3-O5-C6-Br7 -174°; N1-C2-C8-C9 -127° | 9.40

## NC(=O)[C@H]1C[C@H]2SCCC[C@@H]2[C@H](NC(=O)Nc2ccccn2)[C@@H]1O

1: H25-N1-C2-O3 -12°; N1-C2-C4-C5 175°; C11-C12-N13-C14 149°; C12-N13-C14-O15 10°; N13-C14-N16-C17 -173°; C2 on C4 equatorial; S7 on C6 equatorial; C10 on C11 equatorial; N13 on C12 axial; O24 on C23 equatorial; C5 on C6 equatorial; C12 on C11 equatorial; hydrogen bond N1-H···O24 1.99 Å; hydrogen bond O24-H···O15 1.84 Å | 0.00
2: H25-N1-C2-O3 -163°; N1-C2-C4-C5 180°; C11-C12-N13-C14 147°; C12-N13-C14-O15 14°; N13-C14-N16-C17 -175°; C2 on C4 equatorial; S7 on C6 equatorial; C10 on C11 equatorial; N13 on C12 axial; O24 on C23 equatorial; C5 on C6 equatorial; C12 on C11 equatorial; hydrogen bond N1-H···O24 1.95 Å; hydrogen bond O24-H···O15 1.83 Å | 0.07
3: H25-N1-C2-O3 -162°; N1-C2-C4-C5 -179°; C11-C12-N13-C14 151°; C12-N13-C14-O15 9°; N13-C14-N16-C17 1°; hydrogen bond N1-H···O24 1.95 Å; hydrogen bond N13-H···N22 1.88 Å; hydrogen bond O24-H···O15 1.83 Å | 0.95
4: H25-N1-C2-O3 -161°; N1-C2-C4-C5 176°; C11-C12-N13-C14 152°; C12-N13-C14-O15 11°; N13-C14-N16-C17 3°; hydrogen bond N1-H···O24 1.96 Å; hydrogen bond N13-H···N22 1.87 Å; hydrogen bond O24-H···O15 1.82 Å | 1.33
5: H25-N1-C2-O3 -10°; N1-C2-C4-C5 -178°; C11-C12-N13-C14 -56°; C12-N13-C14-O15 -16°; N13-C14-N16-C17 -10°; C2 on C4 equatorial; S7 on C6 equatorial; C10 on C11 equatorial; N13 on C12 axial; O24 on C23 equatorial; C5 on C6 equatorial; C12 on C11 equatorial; hydrogen bond N1-H···O24 1.99 Å; hydrogen bond N13-H···N22 1.87 Å | 13.46

## NS(=O)(=O)c1cn[nH]c1

1: H10-N1-S2-O3 -17°; N1-S2-C5-C6 71° | 0.00
2: H10-N1-S2-O3 46°; N1-S2-C5-C6 81° | 0.71
3: H10-N1-S2-O3 3°; N1-S2-C5-C6 -179° | 6.10

## CP(C)CC(=C=O)CC(=O)O

1: C1-P2-C4-C5 -179°; P2-C4-C5-C6 112°; C4-C5-C8-C9 -67°; C5-C8-C9-O10 -1°; C8-C9-O11-H22 -180° | 0.00
2: C1-P2-C4-C5 176°; P2-C4-C5-C6 -118°; C4-C5-C8-C9 -88°; C5-C8-C9-O10 -24°; C8-C9-O11-H22 178° | 0.69
3: C1-P2-C4-C5 -72°; P2-C4-C5-C6 107°; C4-C5-C8-C9 73°; C5-C8-C9-O10 -137°; C8-C9-O11-H22 180° | 4.97
4: C1-P2-C4-C5 178°; P2-C4-C5-C6 -109°; C4-C5-C8-C9 65°; C5-C8-C9-O10 -145°; C8-C9-O11-H22 177° | 5.55
5: C1-P2-C4-C5 42°; P2-C4-C5-C6 89°; C4-C5-C8-C9 -67°; C5-C8-C9-O10 -2°; C8-C9-O11-H22 180° | 6.06